Bond dissociation enthalpies, calculated (gas phase, 298.15 K, ±0.5 kcal/mol):

**O=C(O)C(O)C(=O)OCCl**

bond	radicals formed	bond dissociation enthalpy (kcal/mol)
C-O	O=[C]C(O)C(=O)OCCl + [OH]	109.3
C-C	O=[C]O + O=C([CH]O)OCCl	72.7
C-O	O=C(O)[CH]C(=O)OCCl + [OH]	86.5
C-C	O=C(O)[CH]O + O=[C]OCCl	74.2
C-O	O=[C]C(O)C(=O)O + [O]CCl	96.1
C-O	[O]C(=O)C(O)C(=O)O + [CH2]Cl	87.9
C-Cl	[CH2]OC(=O)C(O)C(=O)O + [Cl]	82.3
O-H	[O]C(=O)C(O)C(=O)OCCl + [H]	111.7
C-H	O=C(O)[C](O)C(=O)OCCl + [H]	77.3
O-H	[O]C(C(=O)O)C(=O)OCCl + [H]	111.5
C-H	O=C(O)C(O)C(=O)O[CH]Cl + [H]	99.6

**O=C(O)C(O)C(=O)OC[N+](=O)[O-]**

bond	radicals formed	bond dissociation enthalpy (kcal/mol)
C-O	O=[C]C(O)C(=O)OC[N+](=O)[O-] + [OH]	109.7
C-C	O=[C]O + O=C([CH]O)OC[N+](=O)[O-]	72.4
C-O	O=C(O)[CH]C(=O)OC[N+](=O)[O-] + [OH]	87.2
C-C	O=C(O)[CH]O + O=[C]OC[N+](=O)[O-]	76.4
C-O	O=[C]C(O)C(=O)O + [O]C[N+](=O)[O-]	98.1
C-O	[O]C(=O)C(O)C(=O)O + [CH2][N+](=O)[O-]	88.7
O-H	[O]C(=O)C(O)C(=O)OC[N+](=O)[O-] + [H]	112.3
C-H	O=C(O)[C](O)C(=O)OC[N+](=O)[O-] + [H]	84.0
O-H	[O]C(C(=O)O)C(=O)OC[N+](=O)[O-] + [H]	111.7
C-H	O=C(O)C(O)C(=O)O[CH][N+](=O)[O-] + [H]	100.1
C-N	[CH2]OC(=O)C(O)C(=O)O + O=[N+][O-]	58.1